**Computed deprotonation enthalpies (gas phase, 298.15 K, machine-learned potential, ±0.02 eV)**

NCc1nc(O)cs1:

ion formed: atom; deprotonation enthalpy (eV)
- NCc1nc([O-])cs1: O; 14.952
- [NH-]Cc1nc(O)cs1: N; 16.467

C#CC1CCCC1C#N:

- [C-]#CC1CCCC1C#N: C; 15.980
- C#CC1CCC[C-]1C#N: C; 16.074

O=C1CCCN1CO:

- O=C1CCCN1C[O-]: O; 15.803
- O=C1[CH-]CCN1CO: C; 15.999

C=CCN(C)C(=O)CO:

- C=CCN(C)C(=O)C[O-]: O; 15.915
- C=CCN(C)C(=O)[CH-]O: C; 16.136

NCOC(=O)C(O)C=O:

- NCOC(=O)[C-](O)C=O: C; 14.571
- NCOC(=O)C([O-])C=O: O; 15.497

OB(O)C1CN=NN1:

- [O-]B(O)C1CN=NN1: O; 15.132
- OB(O)C1CN=N[N-]1: N; 15.285